**Enthalpies of isomers, computed (gas phase, 298.15 K)**

**C11H8N2O3 (±0.7 kcal/mol)**

| isomer | relative enthalpy (kcal/mol) |
| --- | --- |
| NC(=O)c1cccc2ccc([N+](=O)[O-])cc12 | 0.0 |
| NC(=O)c1ccc2cccc([N+](=O)[O-])c2c1 | 1.0 |

**C14H22N2 (±0.3 kcal/mol)**

| isomer | relative enthalpy (kcal/mol) |
| --- | --- |
| c1n[nH]cc1C[C@]12CCCC[C@H]1CCCC2 | 0.8 |
| c1n[nH]cc1C[C@]12CCCC[C@@H]1CCCC2 | 0.0 |

**C14H13NO3 (±0.3 kcal/mol)**

| isomer | relative enthalpy (kcal/mol) |
| --- | --- |
| C=C(CO/C=C\c1ccc(C#N)cc1)CC(=O)O | 0.0 |
| C=C(CO/C=C/c1ccc(C#N)cc1)CC(=O)O | 0.4 |